Reaction enthalpies from bond strengths (computed, isolated molecules, 298.15 K, bond dissociation enthalpies in kJ/mol, machine-learned potential, ±2 kJ/mol):

S=C(CCl)c1ccc(Cl)cc1 + CCl -> CC(=S)CCl + Clc1ccc(Cl)cc1
Broken: C-C in S=C(CCl)c1ccc(Cl)cc1 422, C-Cl in CCl 350
Formed: C-C in CC(=S)CCl 362, C-Cl in Clc1ccc(Cl)cc1 406
ΔH = 772 - 768 = 4 kJ/mol

S=C(Cc1cccs1)Oc1ccccc1 + C -> CCC(=S)Oc1ccccc1 + c1ccsc1
Broken: C-C in S=C(Cc1cccs1)Oc1ccccc1 402, C-H in C 438
Formed: C-C in CCC(=S)Oc1ccccc1 329, C-H in c1ccsc1 493
ΔH = 840 - 822 = 18 kJ/mol